Relaxed molecules, calculated positions (bohr). Atoms in no particular order

Positions:
O1 0.968 -0.513 0.702
H2 -0.330 -1.010 5.427
C3 -1.888 -1.367 4.144
C4 0.960 0.591 -1.617
C5 3.282 0.643 -3.115
C6 -2.911 0.979 -0.042
O7 3.406 1.579 -5.187
O8 5.244 -0.451 -1.936
H9 -3.628 -0.614 4.922
H10 -4.876 1.421 0.221
H11 -1.866 2.510 -3.883
Cl12 -2.251 -4.736 3.982
C13 -1.402 -0.264 1.634
C14 -1.366 1.541 -2.169
H15 6.658 -0.310 -3.082

Bonds of each atom but hydrogen, with their lengths:
O1: C4 2.568, C13 2.559
C3: H2 2.050, H9 2.049, Cl12 3.392, C13 2.784
C4: O1 2.568, C5 2.764, C14 2.572
C5: C4 2.764, O7 2.277, O8 2.537
C6: H10 2.031, C13 2.575, C14 2.688
O7: C5 2.277
O8: C5 2.537, H15 1.826
Cl12: C3 3.392
C13: O1 2.559, C3 2.784, C6 2.575
C14: C4 2.572, C6 2.688, H11 2.031

Double bond: C5=O7
Aromatic bonds: O1:C4, O1:C13, C4:C14, C6:C13, C6:C14

SMILES: O=C(O)c1ccc(CCl)o1

Atoms in the order of the SMILES: O7, C5, O8, C4, C14, C6, C13, C3, Cl12, O1

---

Positions:
H1 -1.143 9.038 -1.121
H2 -7.040 3.687 0.291
H3 -3.888 0.495 1.483
C4 1.992 -3.915 -3.788
H5 4.583 -1.920 1.769
H6 4.330 -0.912 -2.716
H7 2.044 5.775 -0.028
C8 -4.312 6.571 -0.515
C9 0.681 -1.316 1.164
H10 -1.061 -5.563 -6.301
C11 -1.749 7.165 -0.582
C12 -0.726 2.937 0.719
C13 0.045 5.354 0.027
C14 0.358 -4.799 -5.105
H15 4.038 -6.387 2.481
H16 -0.738 -1.731 -0.288
O17 -1.591 -1.556 5.196
C18 -3.276 2.326 0.831
H19 5.659 -3.916 -2.298
H20 1.374 -6.514 0.436
C21 3.085 -2.786 0.647
C22 -5.057 4.160 0.194
O23 1.190 1.279 1.287
C24 2.416 -5.347 1.776
O25 0.804 -4.800 3.900
H26 -5.709 7.981 -0.996
C27 3.911 -2.838 -2.117
C28 -0.219 -2.468 3.656

Bonds of each atom but hydrogen, with their lengths:
C4: C14 2.277, C27 2.763
C8: C11 2.632, C22 2.621, H26 2.042
C9: H16 2.072, C21 2.865, O23 2.647, C28 2.889
C11: H1 2.041, C8 2.632, C13 2.621
C12: C13 2.630, C18 2.625, O23 2.597
C13: H7 2.044, C11 2.621, C12 2.630
C14: C4 2.277, H10 2.007
O17: C28 2.255
C18: H3 2.038, C12 2.625, C22 2.635
C21: H5 2.062, C9 2.865, C24 2.878, C27 2.885
C22: H2 2.041, C8 2.621, C18 2.635
O23: C9 2.647, C12 2.597
C24: H15 2.052, H20 2.060, C21 2.878, O25 2.722
O25: C24 2.722, C28 2.558
C27: C4 2.763, H6 2.060, H19 2.062, C21 2.885
C28: C9 2.889, O17 2.255, O25 2.558

Double bond: O17=C28
Triple bond: C4#C14
Aromatic bonds: C8:C11, C8:C22, C11:C13, C12:C13, C12:C18, C18:C22

SMILES: C#CC[C@@H]1COC(=O)[C@H]1Oc1ccccc1

Atoms in the order of the SMILES: C14, C4, C27, C21, C24, O25, C28, O17, C9, O23, C12, C13, C11, C8, C22, C18